# Calculated reaction enthalpies from bond strengths (gas phase, 298.15 K, bond dissociation enthalpies in kJ/mol, ±2 kJ/mol)

FC(F)(F)C1CCCC(S)N1 + C → CS + FC(F)(F)C1CCCCN1: ΔH 30.0 kJ/mol
  broken: S-C in FC(F)(F)C1CCCC(S)N1 290.0, C-H in C 438.0
  formed: S-C in CS 311.1, C-H in FC(F)(F)C1CCCCN1 386.9